Calculated conformers (isolated molecules, atoms numbered as in the SMILES, hydrogens last, ±0.004 eV):

NCc1cc(S)cc(C(F)(F)F)c1:

{"conformer": "1", "shape": "H14-N1-C2-C3 -174°; N1-C2-C3-C4 34°; C4-C5-S6-H19 1°; C7-C8-C9-F10 -146°", "delta_e_ev": 0.000}
{"conformer": "2", "shape": "H14-N1-C2-C3 173°; N1-C2-C3-C4 -42°; C4-C5-S6-H19 3°; C7-C8-C9-F10 85°", "delta_e_ev": 0.002}
{"conformer": "3", "shape": "H14-N1-C2-C3 -68°; N1-C2-C3-C4 -36°; C4-C5-S6-H19 -178°; C7-C8-C9-F10 25°", "delta_e_ev": 0.004}
{"conformer": "4", "shape": "H14-N1-C2-C3 -69°; N1-C2-C3-C4 146°; C4-C5-S6-H19 7°; C7-C8-C9-F10 28°", "delta_e_ev": 0.017}
{"conformer": "5", "shape": "H14-N1-C2-C3 -57°; N1-C2-C3-C4 -91°; C4-C5-S6-H19 -179°; C7-C8-C9-F10 162°", "delta_e_ev": 0.024}

Nc1cc(CO)cc(C(=O)O)c1:

{"conformer": "1", "shape": "H13-N1-C2-C3 -158°; C3-C4-C5-O6 44°; C4-C5-O6-H18 59°; C7-C8-C9-O10 -179°; C8-C9-O11-H20 -180°", "delta_e_ev": 0.000}
{"conformer": "2", "shape": "H13-N1-C2-C3 -26°; C3-C4-C5-O6 44°; C4-C5-O6-H18 60°; C7-C8-C9-O10 1°; C8-C9-O11-H20 180°", "delta_e_ev": 0.005}
{"conformer": "3", "shape": "H13-N1-C2-C3 158°; C3-C4-C5-O6 -11°; C4-C5-O6-H18 177°; C7-C8-C9-O10 180°; C8-C9-O11-H20 -180°", "delta_e_ev": 0.028}
{"conformer": "4", "shape": "H13-N1-C2-C3 26°; C3-C4-C5-O6 -8°; C4-C5-O6-H18 178°; C7-C8-C9-O10 1°; C8-C9-O11-H20 180°", "delta_e_ev": 0.031}
{"conformer": "5", "shape": "H13-N1-C2-C3 27°; C3-C4-C5-O6 -162°; C4-C5-O6-H18 -173°; C7-C8-C9-O10 -180°; C8-C9-O11-H20 -180°", "delta_e_ev": 0.060}

Nc1cc(O)cc(CO)c1:

{"conformer": "1", "shape": "H11-N1-C2-C3 26°; C3-C4-O5-H14 180°; C6-C7-C8-O9 40°; C7-C8-O9-H18 56°", "delta_e_ev": 0.000}
{"conformer": "2", "shape": "H11-N1-C2-C3 159°; C3-C4-O5-H14 0°; C6-C7-C8-O9 145°; C7-C8-O9-H18 -55°", "delta_e_ev": 0.018}
{"conformer": "3", "shape": "H11-N1-C2-C3 -27°; C3-C4-O5-H14 179°; C6-C7-C8-O9 25°; C7-C8-O9-H18 -172°", "delta_e_ev": 0.048}
{"conformer": "4", "shape": "H11-N1-C2-C3 -157°; C3-C4-O5-H14 179°; C6-C7-C8-O9 167°; C7-C8-O9-H18 173°", "delta_e_ev": 0.057}

Nc1cc(S)cc(C(F)(F)F)c1:

{"conformer": "1", "shape": "H13-N1-C2-C3 -26°; C3-C4-S5-H16 179°; C6-C7-C8-F9 87°", "delta_e_ev": 0.000}
{"conformer": "2", "shape": "H13-N1-C2-C3 -159°; C3-C4-S5-H16 -3°; C6-C7-C8-F9 87°", "delta_e_ev": 0.010}

O=C(O)c1cc(S)cc([N+](=O)[O-])c1:

{"conformer": "1", "shape": "O1-C2-O3-H14 0°; O1-C2-C4-C5 0°; C5-C6-S7-H16 0°; C8-C9-N10-O11 -180°", "delta_e_ev": 0.000}
{"conformer": "2", "shape": "O1-C2-O3-H14 0°; O1-C2-C4-C5 0°; C5-C6-S7-H16 -179°; C8-C9-N10-O11 -179°", "delta_e_ev": 0.002}
{"conformer": "3", "shape": "O1-C2-O3-H14 0°; O1-C2-C4-C5 -180°; C5-C6-S7-H16 179°; C8-C9-N10-O11 -1°", "delta_e_ev": 0.014}
{"conformer": "4", "shape": "O1-C2-O3-H14 -174°; O1-C2-C4-C5 15°; C5-C6-S7-H16 -5°; C8-C9-N10-O11 1°", "delta_e_ev": 0.273}
{"conformer": "5", "shape": "O1-C2-O3-H14 -173°; O1-C2-C4-C5 18°; C5-C6-S7-H16 -179°; C8-C9-N10-O11 0°", "delta_e_ev": 0.279}

Brc1ccccc1Cc1ccccc1:

{"conformer": "1", "shape": "C6-C7-C8-C9 1°; C7-C8-C9-C10 90°", "delta_e_ev": 0.000}
{"conformer": "2", "shape": "C6-C7-C8-C9 105°; C7-C8-C9-C10 145°", "delta_e_ev": 0.003}
{"conformer": "3", "shape": "C6-C7-C8-C9 73°; C7-C8-C9-C10 69°", "delta_e_ev": 0.026}